A distorted molecule, computed positions (Å), relaxed positions (Å), forces (eV/Å, ±0.009) and work on the way back, half of force times distance (eV). Atoms in the order of the SMILES, hydrogens last

## Nc1ccc(CSC(=O)CC(=O)O)cc1

26
positions, relaxed positions, forces, work
N -3.345 -3.002 -0.610 -3.345 -3.002 -0.610 0.078 -0.097 -0.113 0.000
C -2.158 -2.299 -0.829 -2.158 -2.299 -0.829 -0.861 -0.602 0.087 0.000
C -2.022 -0.982 -0.381 -2.022 -0.982 -0.381 -3.627 -3.471 -0.037 0.000
C -0.844 -0.503 -0.615 -0.827 -0.300 -0.542 1.161 11.080 3.797 1.273
C 0.268 -0.912 -1.154 0.268 -0.912 -1.154 2.893 -3.183 -2.226 0.000
C 1.559 -0.172 -1.342 1.559 -0.172 -1.342 -0.278 0.259 0.207 0.000
S 2.311 0.343 0.227 2.311 0.343 0.227 -0.023 -0.034 0.006 0.000
C 1.805 2.031 0.269 1.805 2.031 0.269 -0.071 0.082 -0.063 0.000
O 1.235 2.605 -0.626 1.235 2.605 -0.626 0.058 -0.022 0.037 0.000
C 2.136 2.712 1.578 2.136 2.712 1.578 -0.008 -0.014 0.006 0.000
C 0.914 2.752 2.464 0.914 2.752 2.464 -0.022 -0.022 -0.017 0.000
O -0.153 2.265 2.215 -0.153 2.265 2.215 0.026 0.022 0.022 0.000
O 1.180 3.416 3.606 1.180 3.416 3.606 -0.008 0.015 0.025 0.000
C 0.132 -2.225 -1.592 0.132 -2.225 -1.592 0.565 -0.720 -0.453 0.000
C -1.065 -2.915 -1.436 -1.065 -2.915 -1.436 0.120 -0.054 -0.061 0.000
H -4.160 -2.418 -0.537 -4.160 -2.418 -0.537 -0.015 0.010 0.011 0.000
H -3.500 -3.759 -1.256 -3.500 -3.759 -1.256 -0.023 -0.021 0.028 0.000
H -2.859 -0.494 0.103 -2.859 -0.494 0.103 0.344 0.229 -0.030 0.000
H -0.744 0.717 -0.178 -0.744 0.717 -0.178 -0.241 -3.271 -1.180 0.000
H 1.424 0.752 -1.904 1.424 0.752 -1.904 -0.018 -0.001 0.006 0.000
H 2.295 -0.791 -1.850 2.295 -0.791 -1.850 -0.078 -0.046 0.014 0.000
H 2.936 2.202 2.115 2.936 2.202 2.115 0.004 0.000 0.007 0.000
H 2.454 3.734 1.377 2.454 3.734 1.377 0.001 0.004 -0.003 0.000
H 0.365 3.402 4.125 0.365 3.402 4.125 0.017 -0.007 -0.014 0.000
H 0.969 -2.721 -2.065 0.969 -2.721 -2.065 0.005 -0.148 -0.058 0.000
H -1.148 -3.938 -1.779 -1.148 -3.938 -1.779 -0.002 0.013 0.005 0.000

Sum of the work: 1.273 eV. Energy above the relaxed shape: 1.399 eV